## Geometry (computed, gas phase, Å, at the energy minimum)

26
C10H13NO2
C 2.26 0.28 0.15
H 4.06 0.60 2.11
H -1.41 -2.64 -0.96
H -0.30 -0.86 2.04
H -3.73 1.25 -2.06
C 1.83 -0.18 -1.09
C 0.29 -0.67 1.16
C -2.67 -1.00 -0.58
C 0.64 -0.88 -1.20
H 0.32 -1.23 -2.17
O 3.45 0.95 0.16
O -3.76 -1.52 -0.80
C -0.15 -1.14 -0.07
C -3.56 1.23 -0.98
N -2.48 0.33 -0.62
H 4.86 1.91 1.21
H -3.31 2.23 -0.64
H 1.81 0.37 2.26
H 3.21 2.14 1.84
C 1.49 0.03 1.28
H -4.47 0.89 -0.50
C 3.91 1.42 1.41
H -1.73 -2.35 0.73
C -1.46 -1.86 -0.21
H -1.55 0.69 -0.49
H 2.44 0.02 -1.96
SMILES: CNC(=O)Cc1ccc(OC)cc1